Calculated conformers (isolated molecules, atoms numbered as in the SMILES, hydrogens last, ±0.4 kJ/mol)

**CC(=O)N[C@H](O[C@@H]1CCNC1)C1CCCCC1**

conformer	shape	ΔE (kJ/mol)
1	C1-C2-N4-C5 173°; C2-N4-C5-O6 -105°; N4-C5-O6-C7 68°; C5-O6-C7-C8 -178°; N4-C5-C12-C13 60°; C5 on C12 equatorial	0.0
2	C1-C2-N4-C5 -180°; C2-N4-C5-O6 -106°; N4-C5-O6-C7 72°; C5-O6-C7-C8 -169°; N4-C5-C12-C13 61°; C5 on C12 equatorial	1.8
3	C1-C2-N4-C5 178°; C2-N4-C5-O6 -101°; N4-C5-O6-C7 70°; C5-O6-C7-C8 -92°; N4-C5-C12-C13 -58°; C5 on C12 equatorial	3.8
4	C1-C2-N4-C5 -6°; C2-N4-C5-O6 -111°; N4-C5-O6-C7 70°; C5-O6-C7-C8 -169°; N4-C5-C12-C13 -59°; C5 on C12 equatorial	4.8
5	C1-C2-N4-C5 177°; C2-N4-C5-O6 -98°; N4-C5-O6-C7 68°; C5-O6-C7-C8 -92°; N4-C5-C12-C13 -172°; C5 on C12 equatorial	4.9

**CC(=O)NS(=O)(=O)c1ccc(NN)cc1C**

conformer	shape	ΔE (kJ/mol)
1	C1-C2-N4-S5 0°; C2-N4-S5-O6 -44°; N4-S5-C8-C9 -120°; C10-C11-N12-N13 -20°; C11-N12-N13-H24 -38°	0.0
2	C1-C2-N4-S5 2°; C2-N4-S5-O6 -45°; N4-S5-C8-C9 -121°; C10-C11-N12-N13 -20°; C11-N12-N13-H24 -96°	2.3
3	C1-C2-N4-S5 174°; C2-N4-S5-O6 -52°; N4-S5-C8-C9 -106°; C10-C11-N12-N13 -21°; C11-N12-N13-H24 -37°	6.6
4	C1-C2-N4-S5 174°; C2-N4-S5-O6 -52°; N4-S5-C8-C9 -106°; C10-C11-N12-N13 -161°; C11-N12-N13-H24 37°	7.6
5	C1-C2-N4-S5 -179°; C2-N4-S5-O6 57°; N4-S5-C8-C9 -77°; C10-C11-N12-N13 161°; C11-N12-N13-H24 -37°	8.1

**CC(=O)/C(=N/O)[C@H]1CCCN1**

conformer	shape	ΔE (kJ/mol)
1	C1-C2-C4-N5 -1°; C4-N5-O6-H15 -11°; C2-C4-C7-C8 82°; hydrogen bond O6-H···N11 1.70 Å	0.0
2	C1-C2-C4-N5 -5°; C4-N5-O6-H15 -13°; C2-C4-C7-C8 96°; hydrogen bond O6-H···N11 1.75 Å	0.2
3	C1-C2-C4-N5 10°; C4-N5-O6-H15 179°; C2-C4-C7-C8 -74°; hydrogen bond N11-H···O3 2.14 Å	9.8

**COC[C@@H]1C=C[C@H](c2ccc([N+](=O)[O-])cc2)C=C1**

conformer	shape	ΔE (kJ/mol)
1	C1-O2-C3-C4 180°; O2-C3-C4-C5 63°; C6-C7-C8-C9 118°; C10-C11-N12-O13 0°	0.0
2	C1-O2-C3-C4 -178°; O2-C3-C4-C5 -173°; C6-C7-C8-C9 -64°; C10-C11-N12-O13 0°	3.0
3	C1-O2-C3-C4 -177°; O2-C3-C4-C5 -172°; C6-C7-C8-C9 135°; C10-C11-N12-O13 -179°	3.5
4	C1-O2-C3-C4 -100°; O2-C3-C4-C5 64°; C6-C7-C8-C9 -72°; C10-C11-N12-O13 1°	6.6
5	C1-O2-C3-C4 -79°; O2-C3-C4-C5 -60°; C6-C7-C8-C9 -65°; C10-C11-N12-O13 -1°	8.6

**COC[C@@H]1C=C[C@@H](c2ccc([N+](=O)[O-])cc2)C=C1**

conformer	shape	ΔE (kJ/mol)
1	C1-O2-C3-C4 177°; O2-C3-C4-C5 -64°; C6-C7-C8-C9 -120°; C10-C11-N12-O13 0°	0.0
2	C1-O2-C3-C4 -180°; O2-C3-C4-C5 63°; C6-C7-C8-C9 -118°; C10-C11-N12-O13 -180°	4.4
3	C1-O2-C3-C4 81°; O2-C3-C4-C5 -175°; C6-C7-C8-C9 -115°; C10-C11-N12-O13 -180°	5.4

**N#CCC(=O)NCCO**

conformer	shape	ΔE (kJ/mol)
1	C2-C3-C4-O5 179°; C3-C4-N6-C7 176°; C4-N6-C7-C8 65°; N6-C7-C8-O9 -87°; C7-C8-O9-H17 47°; hydrogen bond O9-H···O5 1.89 Å	0.0
2	C2-C3-C4-O5 -179°; C3-C4-N6-C7 -177°; C4-N6-C7-C8 105°; N6-C7-C8-O9 61°; C7-C8-O9-H17 -172°	2.6
3	C2-C3-C4-O5 178°; C3-C4-N6-C7 -177°; C4-N6-C7-C8 -84°; N6-C7-C8-O9 -63°; C7-C8-O9-H17 75°	4.6
4	C2-C3-C4-O5 -179°; C3-C4-N6-C7 175°; C4-N6-C7-C8 -90°; N6-C7-C8-O9 -59°; C7-C8-O9-H17 -78°	6.0